**Enthalpies of homolysis, computed (gas phase, 298.15 K, ±2 kJ/mol)**

C#Cc1cccc(NC(=O)CC=O)c1:

bond	radicals formed	enthalpy of homolysis (kJ/mol)
C-C	[C]#C + O=CCC(=O)Nc1c[c]ccc1	583.7
C-N	C#Cc1c[c]ccc1 + [NH]C(=O)CC=O	471.4
C-N	C#Cc1cccc([NH])c1 + O=[C]CC=O	363.0
C-C	C#Cc1cccc(N[C]=O)c1 + [CH2]C=O	339.4
C-C	C#Cc1cccc(NC([CH2])=O)c1 + formyl radical ([CH]=O)	335.2
C-H	[C]#Cc1cccc(NC(=O)CC=O)c1 + hydrogen atom ([H])	546.8
C-H	C#Cc1[c]ccc(NC(=O)CC=O)c1 + hydrogen atom ([H])	479.6
C-H	C#Cc1c[c]cc(NC(=O)CC=O)c1 + hydrogen atom ([H])	472.1
C-H	C#Cc1cc[c]c(NC(=O)CC=O)c1 + hydrogen atom ([H])	475.0
N-H	C#Cc1cccc([N]C(=O)CC=O)c1 + hydrogen atom ([H])	416.2
C-H	C#Cc1cccc(NC(=O)[CH]C=O)c1 + hydrogen atom ([H])	374.7
C-H	C#Cc1cccc(NC(=O)C[C]=O)c1 + hydrogen atom ([H])	379.1
C-H	C#Cc1[c]c(NC(=O)CC=O)ccc1 + hydrogen atom ([H])	480.2

C#Cc1cccc(NC(=O)CCN)c1:

bond	radicals formed	enthalpy of homolysis (kJ/mol)
C-C	[C]#C + NCCC(=O)Nc1c[c]ccc1	582.7
C-N	C#Cc1c[c]ccc1 + [NH]C(=O)CCN	468.7
C-N	C#Cc1cccc([NH])c1 + NCC[C]=O	360.3
C-C	C#Cc1cccc(N[C]=O)c1 + [CH2]CN	381.0
C-C	C#Cc1cccc(NC([CH2])=O)c1 + [CH2]N	341.8
C-N	C#Cc1cccc(NC(=O)C[CH2])c1 + amino radical ([NH2])	372.5
C-H	[C]#Cc1cccc(NC(=O)CCN)c1 + hydrogen atom ([H])	542.6
C-H	C#Cc1[c]ccc(NC(=O)CCN)c1 + hydrogen atom ([H])	477.7
C-H	C#Cc1c[c]cc(NC(=O)CCN)c1 + hydrogen atom ([H])	469.8
C-H	C#Cc1cc[c]c(NC(=O)CCN)c1 + hydrogen atom ([H])	473.3
N-H	C#Cc1cccc([N]C(=O)CCN)c1 + hydrogen atom ([H])	414.0
C-H	C#Cc1cccc(NC(=O)[CH]CN)c1 + hydrogen atom ([H])	398.9
C-H	C#Cc1cccc(NC(=O)C[CH]N)c1 + hydrogen atom ([H])	387.9
N-H	C#Cc1cccc(NC(=O)CC[NH])c1 + hydrogen atom ([H])	420.3
C-H	C#Cc1[c]c(NC(=O)CCN)ccc1 + hydrogen atom ([H])	477.5

C#Cc1cccc(NC(=O)CN(C)C)c1:

bond	radicals formed	enthalpy of homolysis (kJ/mol)
C-C	[C]#C + CN(C)CC(=O)Nc1c[c]ccc1	584.2
C-N	C#Cc1c[c]ccc1 + CN(C)CC([NH])=O	481.0
C-N	C#Cc1cccc([NH])c1 + CN(C)C[C]=O	361.2
C-C	C#Cc1cccc(N[C]=O)c1 + [CH2]N(C)C	344.9
C-N	C#Cc1cccc(NC([CH2])=O)c1 + C[N]C	329.4
C-N	C#Cc1cccc(NC(=O)C[N]C)c1 + methyl radical ([CH3])	327.7
C-H	[C]#Cc1cccc(NC(=O)CN(C)C)c1 + hydrogen atom ([H])	545.8
C-H	C#Cc1[c]ccc(NC(=O)CN(C)C)c1 + hydrogen atom ([H])	479.6
C-H	C#Cc1c[c]cc(NC(=O)CN(C)C)c1 + hydrogen atom ([H])	471.9
C-H	C#Cc1cc[c]c(NC(=O)CN(C)C)c1 + hydrogen atom ([H])	476.0
N-H	C#Cc1cccc([N]C(=O)CN(C)C)c1 + hydrogen atom ([H])	425.5
C-H	C#Cc1cccc(NC(=O)[CH]N(C)C)c1 + hydrogen atom ([H])	368.6
C-H	C#Cc1cccc(NC(=O)CN([CH2])C)c1 + hydrogen atom ([H])	393.3
C-H	C#Cc1[c]c(NC(=O)CN(C)C)ccc1 + hydrogen atom ([H])	479.1

C#Cc1cccc(NC(=O)CN)c1:

bond	radicals formed	enthalpy of homolysis (kJ/mol)
C-C	[C]#C + NCC(=O)Nc1c[c]ccc1	584.0
C-N	C#Cc1c[c]ccc1 + [NH]C(=O)CN	471.1
C-N	C#Cc1cccc([NH])c1 + NC[C]=O	359.0
C-C	C#Cc1cccc(N[C]=O)c1 + [CH2]N	348.3
C-N	C#Cc1cccc(NC([CH2])=O)c1 + amino radical ([NH2])	354.3
C-H	[C]#Cc1cccc(NC(=O)CN)c1 + hydrogen atom ([H])	545.5
C-H	C#Cc1[c]ccc(NC(=O)CN)c1 + hydrogen atom ([H])	479.5
C-H	C#Cc1c[c]cc(NC(=O)CN)c1 + hydrogen atom ([H])	471.9
C-H	C#Cc1cc[c]c(NC(=O)CN)c1 + hydrogen atom ([H])	476.0
N-H	C#Cc1cccc([N]C(=O)CN)c1 + hydrogen atom ([H])	415.3
C-H	C#Cc1cccc(NC(=O)[CH]N)c1 + hydrogen atom ([H])	355.8
N-H	C#Cc1cccc(NC(=O)C[NH])c1 + hydrogen atom ([H])	418.4
C-H	C#Cc1[c]c(NC(=O)CN)ccc1 + hydrogen atom ([H])	479.1

C#Cc1cccc(NC(=O)CO)c1:

bond	radicals formed	enthalpy of homolysis (kJ/mol)
C-C	[C]#C + O=C(CO)Nc1c[c]ccc1	584.0
C-N	C#Cc1c[c]ccc1 + [NH]C(=O)CO	464.3
C-N	C#Cc1cccc([NH])c1 + O=[C]CO	360.1
C-C	C#Cc1cccc(N[C]=O)c1 + [CH2]O	358.2
C-O	C#Cc1cccc(NC([CH2])=O)c1 + hydroxyl radical ([OH])	382.1
C-H	[C]#Cc1cccc(NC(=O)CO)c1 + hydrogen atom ([H])	546.3
C-H	C#Cc1[c]ccc(NC(=O)CO)c1 + hydrogen atom ([H])	479.7
C-H	C#Cc1c[c]cc(NC(=O)CO)c1 + hydrogen atom ([H])	472.2
C-H	C#Cc1cc[c]c(NC(=O)CO)c1 + hydrogen atom ([H])	476.2
N-H	C#Cc1cccc([N]C(=O)CO)c1 + hydrogen atom ([H])	405.4
C-H	C#Cc1cccc(NC(=O)[CH]O)c1 + hydrogen atom ([H])	352.2
O-H	C#Cc1cccc(NC(=O)C[O])c1 + hydrogen atom ([H])	439.7
C-H	C#Cc1[c]c(NC(=O)CO)ccc1 + hydrogen atom ([H])	479.3

C#Cc1cccc(NC(=O)COC)c1:

bond	radicals formed	enthalpy of homolysis (kJ/mol)
C-C	[C]#C + COCC(=O)Nc1c[c]ccc1	584.1
C-N	C#Cc1c[c]ccc1 + COCC([NH])=O	477.9
C-N	C#Cc1cccc([NH])c1 + COC[C]=O	363.8
C-C	C#Cc1cccc(N[C]=O)c1 + [CH2]OC	358.9
C-O	C#Cc1cccc(NC([CH2])=O)c1 + methoxy radical (C[O])	347.7
C-O	C#Cc1cccc(NC(=O)C[O])c1 + methyl radical ([CH3])	351.3
C-H	[C]#Cc1cccc(NC(=O)COC)c1 + hydrogen atom ([H])	546.2
C-H	C#Cc1[c]ccc(NC(=O)COC)c1 + hydrogen atom ([H])	479.7
C-H	C#Cc1c[c]cc(NC(=O)COC)c1 + hydrogen atom ([H])	472.2
C-H	C#Cc1cc[c]c(NC(=O)COC)c1 + hydrogen atom ([H])	476.1
N-H	C#Cc1cccc([N]C(=O)COC)c1 + hydrogen atom ([H])	423.6
C-H	C#Cc1cccc(NC(=O)[CH]OC)c1 + hydrogen atom ([H])	371.8
C-H	C#Cc1cccc(NC(=O)CO[CH2])c1 + hydrogen atom ([H])	407.5
C-H	C#Cc1[c]c(NC(=O)COC)ccc1 + hydrogen atom ([H])	479.2

C#Cc1cccc(NC(=O)CS(C)(=O)=O)c1:

bond	radicals formed	enthalpy of homolysis (kJ/mol)
C-C	[C]#C + CS(=O)(=O)CC(=O)Nc1c[c]ccc1	583.6
C-N	C#Cc1c[c]ccc1 + CS(=O)(=O)CC([NH])=O	473.6
C-N	C#Cc1cccc([NH])c1 + CS(=O)(=O)C[C]=O	372.5
C-C	C#Cc1cccc(N[C]=O)c1 + [CH2]S(C)(=O)=O	381.9
C-S	C#Cc1cccc(NC([CH2])=O)c1 + C[S](=O)=O	287.9
C-S	C#Cc1cccc(NC(=O)C[S](=O)=O)c1 + methyl radical ([CH3])	312.4
C-H	[C]#Cc1cccc(NC(=O)CS(C)(=O)=O)c1 + hydrogen atom ([H])	548.8
C-H	C#Cc1[c]ccc(NC(=O)CS(C)(=O)=O)c1 + hydrogen atom ([H])	480.1
C-H	C#Cc1c[c]cc(NC(=O)CS(C)(=O)=O)c1 + hydrogen atom ([H])	472.8
C-H	C#Cc1cc[c]c(NC(=O)CS(C)(=O)=O)c1 + hydrogen atom ([H])	475.6
N-H	C#Cc1cccc([N]C(=O)CS(C)(=O)=O)c1 + hydrogen atom ([H])	412.5
C-H	C#Cc1cccc(NC(=O)[CH]S(C)(=O)=O)c1 + hydrogen atom ([H])	416.7
C-H	C#Cc1cccc(NC(=O)CS([CH2])(=O)=O)c1 + hydrogen atom ([H])	439.4
C-H	C#Cc1[c]c(NC(=O)CS(C)(=O)=O)ccc1 + hydrogen atom ([H])	480.3

C#Cc1cccc(NC(=O)CS)c1:

bond	radicals formed	enthalpy of homolysis (kJ/mol)
C-C	[C]#C + O=C(CS)Nc1c[c]ccc1	583.9
C-N	C#Cc1c[c]ccc1 + [NH]C(=O)CS	469.0
C-N	C#Cc1cccc([NH])c1 + O=[C]CS	357.8
C-C	C#Cc1cccc(N[C]=O)c1 + [CH2]S	342.9
C-S	C#Cc1cccc(NC([CH2])=O)c1 + sulfanyl radical ([SH])	298.6
C-H	[C]#Cc1cccc(NC(=O)CS)c1 + hydrogen atom ([H])	547.2
C-H	C#Cc1[c]ccc(NC(=O)CS)c1 + hydrogen atom ([H])	479.9
C-H	C#Cc1c[c]cc(NC(=O)CS)c1 + hydrogen atom ([H])	472.4
C-H	C#Cc1cc[c]c(NC(=O)CS)c1 + hydrogen atom ([H])	476.2
N-H	C#Cc1cccc([N]C(=O)CS)c1 + hydrogen atom ([H])	411.8
C-H	C#Cc1cccc(NC(=O)[CH]S)c1 + hydrogen atom ([H])	367.9
S-H	C#Cc1cccc(NC(=O)C[S])c1 + hydrogen atom ([H])	363.8
C-H	C#Cc1[c]c(NC(=O)CS)ccc1 + hydrogen atom ([H])	479.4